**Calculated conformers (isolated molecules, atoms numbered as in the SMILES, hydrogens last, ±0.4 kJ/mol)**

CC(C)(CN)Cc1ccccc1:

| conformer | shape | energy above the lowest (kJ/mol) |
| --- | --- | --- |
| 1 | C1-C2-C4-N5 179°; C2-C4-N5-H21 170°; C1-C2-C6-C7 60°; C2-C6-C7-C8 -91° | 0.0 |
| 2 | C1-C2-C4-N5 -58°; C2-C4-N5-H21 79°; C1-C2-C6-C7 -59°; C2-C6-C7-C8 89° | 3.6 |
| 3 | C1-C2-C4-N5 61°; C2-C4-N5-H21 60°; C1-C2-C6-C7 -61°; C2-C6-C7-C8 90° | 4.6 |
| 4 | C1-C2-C4-N5 179°; C2-C4-N5-H21 61°; C1-C2-C6-C7 -59°; C2-C6-C7-C8 92° | 5.0 |

CS[C@@H](O)C(=O)OCc1ccccc1:

| conformer | shape | energy above the lowest (kJ/mol) |
| --- | --- | --- |
| 1 | C1-S2-C3-O4 59°; S2-C3-O4-H19 87°; S2-C3-C5-O6 -102°; C3-C5-O7-C8 -173°; C5-O7-C8-C9 82°; hydrogen bond O4-H···O6 2.17 Å | 0.0 |
| 2 | C1-S2-C3-O4 168°; S2-C3-O4-H19 94°; S2-C3-C5-O6 -96°; C3-C5-O7-C8 -170°; C5-O7-C8-C9 89°; hydrogen bond O4-H···O6 2.12 Å | 2.0 |
| 3 | C1-S2-C3-O4 58°; S2-C3-O4-H19 90°; S2-C3-C5-O6 -106°; C3-C5-O7-C8 -175°; C5-O7-C8-C9 170°; hydrogen bond O4-H···O6 2.15 Å | 2.4 |
| 4 | C1-S2-C3-O4 67°; S2-C3-O4-H19 66°; S2-C3-C5-O6 96°; C3-C5-O7-C8 -179°; C5-O7-C8-C9 84° | 7.7 |
| 5 | C1-S2-C3-O4 65°; S2-C3-O4-H19 66°; S2-C3-C5-O6 94°; C3-C5-O7-C8 179°; C5-O7-C8-C9 174° | 9.2 |

COC(=O)[C@@H]1CCS[C@@H]2CSCC[C@H]21:

| conformer | shape | energy above the lowest (kJ/mol) |
| --- | --- | --- |
| 1 | C1-O2-C3-O4 -2°; O2-C3-C5-C6 -82° | 0.0 |
| 2 | C1-O2-C3-O4 -1°; O2-C3-C5-C6 -89° | 0.1 |
| 3 | C1-O2-C3-O4 0°; O2-C3-C5-C6 60° | 4.5 |
| 4 | C1-O2-C3-O4 -1°; O2-C3-C5-C6 -96° | 11.2 |